**Calculated reaction thermochemistry (isolated molecules, 298.15 K, ±0.4 to 1.1 kcal/mol)**

{"reaction": "CC(=O)Nc1cccc(CCc2ccccc2)c1 + chlorine, ClCl = CC(=O)Nc1cc(CCc2ccccc2)ccc1Cl + hydrogen chloride, Cl", "delta_h_kcal_per_mol": -30.2, "delta_g_kcal_per_mol": -29.5}
{"reaction": "CC(=O)Nc1cccc(CCc2ccccc2)c1 + nitric acid, O[N+](=O)[O-] = CC(=O)Nc1cc(CCc2ccccc2)ccc1[N+](=O)[O-] + water, O", "delta_h_kcal_per_mol": -31.1, "delta_g_kcal_per_mol": -29.2}
{"reaction": "CC(=O)Nc1cccc(CCc2ccccc2)c1 + methane, C = ethane, CC + O=CNc1cccc(CCc2ccccc2)c1", "delta_h_kcal_per_mol": 8.6, "delta_g_kcal_per_mol": 8.3}
{"reaction": "CC(=O)Nc1cccc(CCc2ccccc2)c1 + chlorine, ClCl = O=C(CCl)Nc1cccc(CCc2ccccc2)c1 + hydrogen chloride, Cl", "delta_h_kcal_per_mol": -26.3, "delta_g_kcal_per_mol": -25.1}
{"reaction": "CC(=O)Cc1ccc2ccnc(S(N)(=O)=O)c2c1 + hydrogen, [H][H] = CC(O)Cc1ccc2ccnc(S(N)(=O)=O)c2c1", "delta_h_kcal_per_mol": -14.6, "delta_g_kcal_per_mol": -5.4}
{"reaction": "CC(=O)Cc1ccc2ccnc(S(N)(=O)=O)c2c1 + nitric acid, O[N+](=O)[O-] = CC(=O)Cc1ccc2ccnc(S(N)(=O)=O)c2c1[N+](=O)[O-] + water, O", "delta_h_kcal_per_mol": -16.1, "delta_g_kcal_per_mol": -13.1}
{"reaction": "CC(=O)Cc1ccc2ccnc(S(N)(=O)=O)c2c1 + water, O = CC(O)(O)Cc1ccc2ccnc(S(N)(=O)=O)c2c1", "delta_h_kcal_per_mol": -5.5, "delta_g_kcal_per_mol": 6.8}
{"reaction": "CC(=O)Cc1ccc2ccnc(S(N)(=O)=O)c2c1 + chlorine, ClCl = NS(=O)(=O)c1nccc2ccc(CC(=O)CCl)cc12 + hydrogen chloride, Cl", "delta_h_kcal_per_mol": -24.0, "delta_g_kcal_per_mol": -23.2}
{"reaction": "CCCN=CCc1ccccc1 + methane, C = C=NCCC + ethylbenzene, CCc1ccccc1", "delta_h_kcal_per_mol": 8.6, "delta_g_kcal_per_mol": 6.0}
{"reaction": "CCCN=CCc1ccccc1 + chlorine, ClCl = CCCN=CCc1cccc(Cl)c1 + hydrogen chloride, Cl", "delta_h_kcal_per_mol": -29.6, "delta_g_kcal_per_mol": -28.8}
{"reaction": "CCCN=CCc1ccccc1 + nitric acid, O[N+](=O)[O-] = CCCN=CCc1cccc([N+](=O)[O-])c1 + water, O", "delta_h_kcal_per_mol": -30.1, "delta_g_kcal_per_mol": -28.9}
{"reaction": "CCCN=CCc1ccccc1 + nitric acid, O[N+](=O)[O-] = CCCN=CCc1ccccc1[N+](=O)[O-] + water, O", "delta_h_kcal_per_mol": -29.1, "delta_g_kcal_per_mol": -27.3}
{"reaction": "CC(=O)c1ncccc1C(=O)O + methane, C = acetaldehyde, CC=O + Cc1ncccc1C(=O)O", "delta_h_kcal_per_mol": 5.6, "delta_g_kcal_per_mol": 2.9}
{"reaction": "CC(=O)c1ncccc1C(=O)O + chlorine, ClCl = CC(=O)c1nccc(Cl)c1C(=O)O + hydrogen chloride, Cl", "delta_h_kcal_per_mol": -26.6, "delta_g_kcal_per_mol": -26.5}
{"reaction": "CC(=O)c1ncccc1C(=O)O = 2-acetylpyridine, CC(=O)c1ccccn1 + carbon dioxide, O=C=O", "delta_h_kcal_per_mol": -10.3, "delta_g_kcal_per_mol": -21.8}
{"reaction": "CC(=O)c1ncccc1C(=O)O + hydroxylamine, NO = CC(=NO)c1ncccc1C(=O)O + water, O", "delta_h_kcal_per_mol": -11.1, "delta_g_kcal_per_mol": -10.4}
{"reaction": "O=Cc1nnn[nH]1 + methanol, CO = COC(O)c1nnn[nH]1", "delta_h_kcal_per_mol": -12.0, "delta_g_kcal_per_mol": 0.2}
{"reaction": "O=Cc1nnn[nH]1 + hydrogen, [H][H] = OCc1nnn[nH]1", "delta_h_kcal_per_mol": -19.4, "delta_g_kcal_per_mol": -11.4}
{"reaction": "O=Cc1nnn[nH]1 + water, O = OC(O)c1nnn[nH]1", "delta_h_kcal_per_mol": -6.6, "delta_g_kcal_per_mol": 4.2}
{"reaction": "O=Cc1nnn[nH]1 + hydrogen peroxide, OO = O=C(O)c1nnn[nH]1 + water, O", "delta_h_kcal_per_mol": -85.8, "delta_g_kcal_per_mol": -84.3}
{"reaction": "CC(C)c1cccc(F)n1 + nitric acid, O[N+](=O)[O-] = CC(C)c1cc([N+](=O)[O-])cc(F)n1 + water, O", "delta_h_kcal_per_mol": -27.2, "delta_g_kcal_per_mol": -25.8}
{"reaction": "CC(C)c1cccc(F)n1 + chlorine, ClCl = CC(C)(Cl)c1cccc(F)n1 + hydrogen chloride, Cl", "delta_h_kcal_per_mol": -31.1, "delta_g_kcal_per_mol": -29.9}
{"reaction": "CC(C)c1cccc(F)n1 + chlorine, ClCl = CC(C)c1ccc(Cl)c(F)n1 + hydrogen chloride, Cl", "delta_h_kcal_per_mol": -26.1, "delta_g_kcal_per_mol": -25.5}
{"reaction": "CS(=O)CC(CN)c1ccc([N+](=O)[O-])cc1 + chlorine, ClCl = CS(=O)CC(Cl)(CN)c1ccc([N+](=O)[O-])cc1 + hydrogen chloride, Cl", "delta_h_kcal_per_mol": -27.9, "delta_g_kcal_per_mol": -26.9}
{"reaction": "CS(=O)CC(CN)c1ccc([N+](=O)[O-])cc1 + 3 hydrogen, [H][H] = CS(=O)CC(CN)c1ccc(N)cc1 + 2 water, O", "delta_h_kcal_per_mol": -108.6, "delta_g_kcal_per_mol": -106.2}
{"reaction": "CS(=O)CC(CN)c1ccc([N+](=O)[O-])cc1 + chlorine, ClCl = CS(=O)CC(CN)c1ccc([N+](=O)[O-])cc1Cl + hydrogen chloride, Cl", "delta_h_kcal_per_mol": -28.4, "delta_g_kcal_per_mol": -27.4}
{"reaction": "CS(=O)CC(CN)c1ccc([N+](=O)[O-])cc1 + methane, C = CC(CN)c1ccc([N+](=O)[O-])cc1 + dimethyl sulfoxide, CS(C)=O", "delta_h_kcal_per_mol": 4.1, "delta_g_kcal_per_mol": 0.8}
{"reaction": "Oc1cccc(CCc2ccccc2)c1 + chlorine, ClCl = Oc1cccc(C(Cl)Cc2ccccc2)c1 + hydrogen chloride, Cl", "delta_h_kcal_per_mol": -29.8, "delta_g_kcal_per_mol": -29.3}
{"reaction": "Oc1cccc(CCc2ccccc2)c1 + chlorine, ClCl = Oc1cccc(CCc2ccc(Cl)cc2)c1 + hydrogen chloride, Cl", "delta_h_kcal_per_mol": -29.5, "delta_g_kcal_per_mol": -28.9}
{"reaction": "Oc1cccc(CCc2ccccc2)c1 + nitric acid, O[N+](=O)[O-] = O=[N+]([O-])c1c(O)cccc1CCc1ccccc1 + water, O", "delta_h_kcal_per_mol": -29.9, "delta_g_kcal_per_mol": -27.5}
{"reaction": "Oc1cccc(CCc2ccccc2)c1 + chlorine, ClCl = Oc1cccc(CC(Cl)c2ccccc2)c1 + hydrogen chloride, Cl", "delta_h_kcal_per_mol": -30.1, "delta_g_kcal_per_mol": -29.4}
{"reaction": "OC(CF)CBr = O=C(CF)CBr + hydrogen, [H][H]", "delta_h_kcal_per_mol": 20.5, "delta_g_kcal_per_mol": 11.2}
{"reaction": "OC(CF)CBr = C=C(O)CF + hydrogen bromide, Br", "delta_h_kcal_per_mol": 13.9, "delta_g_kcal_per_mol": 3.2}
{"reaction": "OC(CF)CBr + chlorine, ClCl = OC(Cl)(CF)CBr + hydrogen chloride, Cl", "delta_h_kcal_per_mol": -32.1, "delta_g_kcal_per_mol": -31.1}
{"reaction": "OC(CF)CBr = FCC=CBr + water, O", "delta_h_kcal_per_mol": 14.2, "delta_g_kcal_per_mol": 2.7}
{"reaction": "CC(C)(C)N1CC1CCl + chlorine, ClCl = CC(C)(C)N1CC1(Cl)CCl + hydrogen chloride, Cl", "delta_h_kcal_per_mol": -26.8, "delta_g_kcal_per_mol": -25.8}
{"reaction": "CC(C)(C)N1CC1CCl + chlorine, ClCl = CC(C)(C)N1CC1C(Cl)Cl + hydrogen chloride, Cl", "delta_h_kcal_per_mol": -27.6, "delta_g_kcal_per_mol": -27.0}
{"reaction": "CC(C)(C)N1CC1CCl + water, O = CC(C)(C)N1CC1CO + hydrogen chloride, Cl", "delta_h_kcal_per_mol": 4.4, "delta_g_kcal_per_mol": 5.2}
{"reaction": "CC(C)(C)N1CC1CCl + methane, C = ethane, CC + CC(C)N1CC1CCl", "delta_h_kcal_per_mol": 3.1, "delta_g_kcal_per_mol": 1.7}
{"reaction": "O=CC1CCCCN1 + chlorine, ClCl = O=CC1NCCCC1Cl + hydrogen chloride, Cl", "delta_h_kcal_per_mol": -31.7, "delta_g_kcal_per_mol": -30.7}
{"reaction": "O=CC1CCCCN1 + hydroxylamine, NO = ON=CC1CCCCN1 + water, O", "delta_h_kcal_per_mol": -14.0, "delta_g_kcal_per_mol": -12.4}
{"reaction": "O=CC1CCCCN1 + hydrogen, [H][H] = OCC1CCCCN1", "delta_h_kcal_per_mol": -19.9, "delta_g_kcal_per_mol": -10.4}
{"reaction": "O=CC1CCCCN1 + hydrogen peroxide, OO = O=C(O)C1CCCCN1 + water, O", "delta_h_kcal_per_mol": -89.0, "delta_g_kcal_per_mol": -86.6}
{"reaction": "CC(=O)CNC(=O)CS(C)(=O)=O + hydroxylamine, NO = CC(CNC(=O)CS(C)(=O)=O)=NO + water, O", "delta_h_kcal_per_mol": -8.2, "delta_g_kcal_per_mol": -7.4}
{"reaction": "CC(=O)CNC(=O)CS(C)(=O)=O + chlorine, ClCl = CC(=O)C(Cl)NC(=O)CS(C)(=O)=O + hydrogen chloride, Cl", "delta_h_kcal_per_mol": -25.8, "delta_g_kcal_per_mol": -25.3}
{"reaction": "CC(=O)CNC(=O)CS(C)(=O)=O + methane, C = CC(=O)CNC=O + CCS(C)(=O)=O", "delta_h_kcal_per_mol": 9.4, "delta_g_kcal_per_mol": 5.5}
{"reaction": "CC(=O)CNC(=O)CS(C)(=O)=O + hydrogen cyanide, C#N = CC(O)(C#N)CNC(=O)CS(C)(=O)=O", "delta_h_kcal_per_mol": -9.8, "delta_g_kcal_per_mol": 2.3}